# Geometry and vibrations (computed, isolated molecules, Å, at the energy minimum)

## F/C(=C\Cc1ccccc1)C1CC1, C12H13F

Frequencies (harmonic, cm-1): 17, 23, 55, 85, 159, 177, 246, 257, 330, 344, 410, 432, 513, 580, 604, 629, 646, 710, 761, 770, 801, 805, 833, 858, 860, 918, 922, 926, 958, 987, 1004, 1018, 1050, 1056, 1068, 1081, 1085, 1101, 1127, 1170, 1178, 1198, 1208, 1225, 1228, 1251, 1316, 1337, 1357, 1367, 1419, 1470, 1486, 1491, 1512, 1532, 1634, 1653, 1758, 3050, 3104, 3155, 3158, 3169, 3170, 3184, 3186, 3193, 3194, 3206, 3244, 3257
Zero-point energy: 136.2 kcal/mol
Entropy at 298.15 K (vibrations below 60 cm^-1 counted as 60): 453.9 J/(mol K)
Rotational constants (GHz): 2.138, 0.345, 0.326

26
F/C(=C\Cc1ccccc1)C1CC1
H -4.191 0.732 -2.690
C -2.917 0.326 -1.012
H -3.538 0.874 -0.314
H 4.407 0.800 0.712
H -2.782 -0.525 -4.291
C -2.497 -0.461 -3.250
H 3.077 -0.403 3.243
C 3.343 0.447 2.634
C 1.097 0.127 1.415
H 3.872 1.238 3.142
H -0.716 -1.636 -3.495
F 1.221 -1.198 1.680
H 2.276 1.913 1.357
C -0.086 0.616 1.058
H -2.145 0.257 1.469
C -1.757 -0.292 -0.555
H -0.128 1.675 0.839
C 3.660 0.188 1.193
C -0.968 -0.996 -1.466
C -3.287 0.245 -2.352
H -1.172 -1.195 1.295
H 3.602 -0.833 0.850
C -1.335 -1.083 -2.802
C 2.360 0.857 1.566
C -1.336 -0.196 0.893
H -0.060 -1.474 -1.120

## COc1ccc(C[C@](N)(C#N)C2CCC2)cc1, C14H18N2O

Frequencies (harmonic, cm-1): 32, 41, 62, 78, 100, 109, 142, 151, 179, 189, 234, 262, 272, 312, 328, 349, 385, 421, 427, 430, 459, 528, 551, 572, 596, 646, 687, 705, 739, 766, 792, 820, 828, 843, 869, 887, 911, 933, 942, 956, 972, 980, 990, 1020, 1032, 1060, 1083, 1100, 1132, 1154, 1183, 1198, 1203, 1213, 1221, 1237, 1248, 1262, 1264, 1267, 1284, 1286, 1294, 1306, 1338, 1354, 1370, 1384, 1456, 1479, 1480, 1485, 1491, 1507, 1518, 1519, 1556, 1628, 1653, 1665, 2269, 3021, 3049, 3056, 3060, 3071, 3073, 3089, 3104, 3119, 3122, 3139, 3159, 3176, 3184, 3208, 3220, 3490, 3577
Zero-point energy: 186.7 kcal/mol
Entropy at 298.15 K (vibrations below 60 cm^-1 counted as 60): 540.0 J/(mol K)
Rotational constants (GHz): 1.426, 0.206, 0.198

35
COc1ccc(C[C@](N)(C#N)C2CCC2)cc1
H 1.010 -1.097 2.369
H -1.887 -0.083 0.524
C -0.896 -2.453 1.189
H -0.094 -3.576 2.988
C -1.056 -0.331 -0.137
H 0.077 4.170 0.266
C -0.399 0.927 -0.633
H -0.712 -5.526 0.865
H 0.929 0.294 1.518
N 0.392 -0.507 1.826
H 1.529 2.097 -3.188
C 0.330 0.939 -1.828
H 2.043 6.269 -1.857
H 0.405 0.035 -2.418
N 1.838 -2.104 -0.875
H -0.796 -3.579 -0.682
C 0.885 3.262 -1.516
H -2.477 -3.387 -0.138
H -1.450 -0.909 -0.974
C -0.472 2.106 0.099
C -1.445 -3.494 0.190
C -0.139 -3.597 1.901
C 0.976 -1.721 -0.205
C 1.470 5.541 -1.294
H -1.974 -4.793 1.873
C 0.162 3.274 -0.328
H 1.908 5.422 -0.301
C -1.119 -4.587 1.232
H 0.439 5.885 -1.196
C -0.121 -1.244 0.678
H -1.691 -2.069 1.829
C 0.965 2.086 -2.266
H 0.867 -3.712 1.496
H -1.035 2.123 1.024
O 1.540 4.336 -2.031

## S=C(CS)OCCl, C3H5ClOS2

Frequencies (harmonic, cm-1): 44, 65, 88, 167, 250, 301, 348, 414, 548, 621, 716, 760, 764, 806, 979, 1011, 1070, 1150, 1232, 1275, 1281, 1334, 1386, 1466, 1484, 2701, 3091, 3113, 3170, 3202
Zero-point energy: 49.8 kcal/mol
Entropy at 298.15 K (vibrations below 60 cm^-1 counted as 60): 391.0 J/(mol K)
Rotational constants (GHz): 2.939, 0.737, 0.639

12
S=C(CS)OCCl
S -1.060 -2.456 0.259
H 1.302 -2.085 -0.070
C 0.357 -0.183 -0.264
Cl 1.016 3.021 0.302
H -0.756 2.010 -0.851
O -0.163 0.691 0.615
S 0.745 0.120 -1.811
H -1.014 -2.588 -1.072
H 0.677 -1.404 1.454
C -0.430 2.002 0.184
C 0.495 -1.525 0.388
H -1.169 2.398 0.867

## N[C@]12CC[C@@H]1[C@H](B(O)O)NC2, C6H13BN2O2

Frequencies (harmonic, cm-1): 97, 104, 124, 222, 246, 279, 307, 330, 390, 408, 425, 496, 519, 573, 591, 650, 694, 714, 752, 794, 825, 833, 852, 896, 918, 934, 962, 996, 1005, 1030, 1046, 1079, 1082, 1095, 1148, 1158, 1185, 1207, 1224, 1241, 1254, 1272, 1314, 1335, 1362, 1379, 1403, 1421, 1465, 1486, 1512, 1518, 1656, 3009, 3042, 3052, 3064, 3088, 3089, 3126, 3148, 3508, 3543, 3597, 3738, 3858
Zero-point energy: 129.6 kcal/mol
Entropy at 298.15 K (vibrations below 60 cm^-1 counted as 60): 406.6 J/(mol K)
Rotational constants (GHz): 1.718, 1.051, 0.857

24
N[C@]12CC[C@@H]1[C@H](B(O)O)NC2
C 1.392 -1.057 -0.658
H 0.363 0.933 -1.735
H 1.861 -1.836 -0.056
H 2.054 -0.807 -1.488
O -2.622 0.059 1.012
H -0.535 2.122 0.931
O -1.959 -2.192 0.706
H 2.002 1.902 1.208
C 0.048 2.085 0.014
C -1.001 -0.458 -0.898
H 0.168 0.459 1.999
C 1.533 1.639 0.262
H 0.113 -1.695 -2.143
H -1.652 -0.413 -1.774
N 0.047 -1.536 -1.148
H 2.172 1.937 -0.568
N 0.421 -0.300 1.381
H -0.114 3.000 -0.549
B -1.845 -0.874 0.377
C -0.095 0.748 -0.758
H 1.087 -0.883 1.871
H -3.147 -0.350 1.703
C 1.006 0.181 0.125
H -1.298 -2.664 0.184